**Isomers (computed, isolated molecules, 298.15 K)**

C14H24N4O4 (±4 kJ/mol)

| isomer | enthalpy above the lowest of these (kJ/mol) |
| --- | --- |
| CC(C)(C)[C@@]1(Oc2nnon2)C[C@@H](C(N)=O)CC[C@@H]1CCO | 142 |
| COC(=O)[C@@]12CN[C@@H]1[C@@H](NN)CN(C(=O)OC1CCCC1)C2 | 40 |
| CC(C)(C)[C@@]1(NC(=O)Nc2noc(CO)n2)CCCCOC1 | 0 |

C12H13ClO4 (±3 kJ/mol)

| isomer | enthalpy above the lowest of these (kJ/mol) |
| --- | --- |
| COc1ccc(CC(=O)OC(=O)CCCl)cc1 | 52 |
| CC(=O)O[C@@H](O)CC(=O)Cc1ccc(Cl)cc1 | 0 |

C11H15NO2 (±3 kJ/mol)

| isomer | enthalpy above the lowest of these (kJ/mol) |
| --- | --- |
| CN(C)/C=C/OCOc1ccccc1 | 233 |
| Nc1ccc(CO/C=C/CCO)cc1 | 151 |
| CC(=O)COc1cccc(N(C)C)c1 | 141 |
| CCCO[C@@H](C)C(=O)c1ccncc1 | 117 |
| O[C@@H](c1ccccc1)[C@@H]1CNCOC1 | 109 |
| COCCN(C=O)Cc1ccccc1 | 103 |
| CC(=O)Oc1cncc(C(C)(C)C)c1 | 32 |
| COC(=O)C[C@@H](N)c1ccc(C)cc1 | 21 |
| O=C(Cc1ccccc1)NCCCO | 21 |
| CC(C)N[C@@H](C(=O)O)c1ccccc1 | 11 |
| O=C(CCc1ccccc1)NCCO | 10 |
| Cc1ccc(C[C@@H](N)OC=O)cc1C | 0 |

C7H8N2O2 (±0.9 kJ/mol)

| isomer | enthalpy above the lowest of these (kJ/mol) |
| --- | --- |
| COc1ccc(/C=N\O)nc1 | 5 |
| COc1ccc(/C=N/O)nc1 | 0 |

C12H25N3O (±1.1 kJ/mol)

| isomer | enthalpy above the lowest of these (kJ/mol) |
| --- | --- |
| CN[C@@H]1CC[C@@H](CNC(N)=O)[C@@H](C(C)C)C1 | 4 |
| CN[C@@H]1CC[C@@H](CNC(N)=O)[C@H](C(C)C)C1 | 2 |
| CN[C@@H]1CC[C@H](CNC(N)=O)[C@@H](C(C)C)C1 | 1 |
| CN[C@@H]1CC[C@H](CNC(N)=O)[C@H](C(C)C)C1 | 0 |

C10H11NO2 (±2 kJ/mol)

| isomer | enthalpy above the lowest of these (kJ/mol) |
| --- | --- |
| O=[N+]([O-])[C@@H]1C[C@H]1Cc1ccccc1 | 300 |
| O=[N+]([O-])c1ccc(C2CCC2)cc1 | 299 |
| Cc1ccc([C@@H]2C[C@H]2[N+](=O)[O-])cc1 | 292 |
| O=[N+]([O-])[C@@H]1CC[C@H]1c1ccccc1 | 287 |
| O=C(O)[C@@H]1CC[C@H]1c1ccncc1 | 0 |